# Calculated proton affinities (isolated molecules, 298.15 K, machine-learned potential, ±3 kJ/mol)

## CNS(=O)(=O)C1CCC(CO)C1

ion formed: atom; proton affinity (kJ/mol)
CNS(=O)(=[OH+])C1CCC(CO)C1: O; 886.6
CNS(=O)(=O)C1CCC(C[OH2+])C1: O; 886.0

## CNS(=O)(=O)C1Cc2ccc(C(C)=O)cc2O1

CNS(=O)(=O)C1Cc2ccc(C(C)=[OH+])cc2O1: O; 868.7
CNS(=O)(=[OH+])C1Cc2ccc(C(C)=O)cc2O1: O; 813.7
CNS(=O)(=O)C1Cc2ccc(C(C)=O)cc2[OH+]1: O; 786.8

## CNS(=O)(=O)c1c(F)c(CCl)c2c(S)nc(N)nc2c1Cl

CNS(=O)(=O)c1c(F)c(CCl)c2c(S)nc(N)[nH+]c2c1Cl: N; 933.0
CNS(=O)(=O)c1c(F)c(CCl)c2c(S)[nH+]c(N)nc2c1Cl: N; 883.5
CNS(=O)(=O)c1c(F)c(CCl)c2c(S)nc([NH3+])nc2c1Cl: N; 840.8
CNS(=O)(=[OH+])c1c(F)c(CCl)c2c(S)nc(N)nc2c1Cl: O; 837.4
CNS(=O)(=O)c1c(F)c(CCl)c2c([SH2+])nc(N)nc2c1Cl: S; 766.7

## CNS(=O)(=O)c1nnc([Si](C)(C)C)s1

CNS(=O)(=O)c1n[nH+]c([Si](C)(C)C)s1: N; 911.9
CNS(=O)(=O)c1[nH+]nc([Si](C)(C)C)s1: N; 903.1
CNS(=O)(=[OH+])c1nnc([Si](C)(C)C)s1: O; 815.7

## CNS(=O)(=O)c1noc(C(C(N)=O)[N+](=O)[O-])c1NN

CNS(=O)(=O)c1noc(C(C(N)=O)[N+](=O)[O-])c1N[NH3+]: N; 939.1
CNS(=O)(=O)c1noc(C(C(N)=O)[N+](=O)[O-])c1[NH2+]N: N; 917.6
CNS(=O)(=O)c1noc(C(C(N)=[OH+])[N+](=O)[O-])c1NN: O; 866.2
CNS(=O)(=O)c1[nH+]oc(C(C(N)=O)[N+](=O)[O-])c1NN: N; 865.0

## CNc1c(C(=O)O)[nH]c(OC)c1F

C[NH2+]c1c(C(=O)O)[nH]c(OC)c1F: N; 935.0
CNc1c(C(O)=[OH+])[nH]c(OC)c1F: O; 911.6
CNc1c(C(=O)O)[nH]c([OH+]C)c1F: O; 743.2